Enthalpies of homolysis (calculated, gas phase, 298.15 K, machine-learned potential, ±0.6 kcal/mol):

**CC(C)c1nc2ccc(Cl)cc2[nH]1**

bond: radicals formed | enthalpy of homolysis (kcal/mol)
- C-H: CC(C)c1nc2ccc(Cl)[c]c2[nH]1 + hydrogen atom ([H]) | 115.0
- C-H: CC(C)c1nc2c[c]c(Cl)cc2[nH]1 + hydrogen atom ([H]) | 114.7
- C-H: CC(C)c1nc2[c]cc(Cl)cc2[nH]1 + hydrogen atom ([H]) | 114.6
- C-C: isopropyl radical (C[CH]C) + Clc1ccc2n[c][nH]c2c1 | 107.8
- C-H: [CH2]C(C)c1nc2ccc(Cl)cc2[nH]1 + hydrogen atom ([H]) | 101.6
- N-H: CC(C)C1=Nc2ccc(Cl)cc2[N]1 + hydrogen atom ([H]) | 97.5
- C-Cl: CC(C)c1nc2cc[c]cc2[nH]1 + chlorine atom ([Cl]) | 97.1
- C-H: C[C](C)c1nc2ccc(Cl)cc2[nH]1 + hydrogen atom ([H]) | 84.9
- C-C: methyl radical ([CH3]) + C[CH]c1nc2ccc(Cl)cc2[nH]1 | 76.3

**CC(C)c1nc2ccc(F)cc2[nH]1**

- C-F: CC(C)c1nc2cc[c]cc2[nH]1 + fluorine atom ([F]) | 126.2
- C-H: CC(C)c1nc2ccc(F)[c]c2[nH]1 + hydrogen atom ([H]) | 115.8
- C-H: CC(C)c1nc2c[c]c(F)cc2[nH]1 + hydrogen atom ([H]) | 115.4
- C-H: CC(C)c1nc2[c]cc(F)cc2[nH]1 + hydrogen atom ([H]) | 114.7
- C-C: isopropyl radical (C[CH]C) + Fc1ccc2n[c][nH]c2c1 | 107.6
- C-H: [CH2]C(C)c1nc2ccc(F)cc2[nH]1 + hydrogen atom ([H]) | 101.5
- N-H: CC(C)C1=Nc2ccc(F)cc2[N]1 + hydrogen atom ([H]) | 96.8
- C-H: C[C](C)c1nc2ccc(F)cc2[nH]1 + hydrogen atom ([H]) | 84.9
- C-C: methyl radical ([CH3]) + C[CH]c1nc2ccc(F)cc2[nH]1 | 76.2

**CC(C)c1nc2ccc(N(C)C)cc2[nH]1**

- C-H: CC(C)c1nc2[c]cc(N(C)C)cc2[nH]1 + hydrogen atom ([H]) | 114.0
- C-H: CC(C)c1nc2ccc(N(C)C)[c]c2[nH]1 + hydrogen atom ([H]) | 112.4
- C-H: CC(C)c1nc2c[c]c(N(C)C)cc2[nH]1 + hydrogen atom ([H]) | 111.3
- C-C: isopropyl radical (C[CH]C) + CN(C)c1ccc2n[c][nH]c2c1 | 106.9
- C-H: [CH2]C(C)c1nc2ccc(N(C)C)cc2[nH]1 + hydrogen atom ([H]) | 101.3
- C-N: CC(C)c1nc2cc[c]cc2[nH]1 + C[N]C | 93.4
- C-H: [CH2]N(C)c1ccc2nc(C(C)C)[nH]c2c1 + hydrogen atom ([H]) | 89.8
- N-H: CC(C)C1=Nc2ccc(N(C)C)cc2[N]1 + hydrogen atom ([H]) | 88.2
- C-H: C[C](C)c1nc2ccc(N(C)C)cc2[nH]1 + hydrogen atom ([H]) | 84.2
- C-C: methyl radical ([CH3]) + C[CH]c1nc2ccc(N(C)C)cc2[nH]1 | 75.3
- C-N: C[N]c1ccc2nc(C(C)C)[nH]c2c1 + methyl radical ([CH3]) | 67.0

**CC(C)c1nc2ccc(N)cc2[nH]1**

- C-H: CC(C)c1nc2[c]cc(N)cc2[nH]1 + hydrogen atom ([H]) | 114.1
- C-H: CC(C)c1nc2ccc(N)[c]c2[nH]1 + hydrogen atom ([H]) | 114.0
- C-H: CC(C)c1nc2c[c]c(N)cc2[nH]1 + hydrogen atom ([H]) | 113.5
- C-C: isopropyl radical (C[CH]C) + Nc1ccc2n[c][nH]c2c1 | 107.1
- C-N: CC(C)c1nc2cc[c]cc2[nH]1 + amino radical ([NH2]) | 103.0
- C-H: [CH2]C(C)c1nc2ccc(N)cc2[nH]1 + hydrogen atom ([H]) | 101.5
- N-H: CC(C)C1=Nc2ccc(N)cc2[N]1 + hydrogen atom ([H]) | 89.6
- N-H: CC(C)c1nc2ccc([NH])cc2[nH]1 + hydrogen atom ([H]) | 87.7
- C-H: C[C](C)c1nc2ccc(N)cc2[nH]1 + hydrogen atom ([H]) | 84.2
- C-C: methyl radical ([CH3]) + C[CH]c1nc2ccc(N)cc2[nH]1 | 75.3